A relaxed molecule: calculated positions (bohr); atoms in the order of the SMILES, hydrogens last

O=[N+]([O-])OCCS

Bonds of each atom but hydrogen, with their lengths:
O1: N2 2.261
N2: O1 2.261, O3 2.281, O4 2.653
O3: N2 2.281
O4: N2 2.653, C5 2.724
C5: O4 2.724, C6 2.860, H8 2.053, H9 2.055
C6: C5 2.860, S7 3.420, H10 2.052, H11 2.056
S7: C6 3.420, H12 2.528

Double bond: O1=N2

Angles: O1–N2–O3 130°, O1–N2–O4 113°, O3–N2–O4 118°, N2–O4–C5 114°, O4–C5–C6 112°, C5–C6–S7 111°

Positions:
O1 2.809 -4.281 3.243
N2 2.396 -2.521 1.885
O3 3.492 -1.855 -0.001
O4 0.321 -1.074 2.686
C5 -0.262 1.011 1.032
C6 -1.725 0.162 -1.274
S7 -2.643 2.846 -3.185
H8 1.466 1.994 0.519
H9 -1.412 2.228 2.223
H10 -0.640 -1.165 -2.402
H11 -3.480 -0.745 -0.704
H12 -0.324 3.399 -4.025